Conformers, calculated (gas phase, atoms numbered as in the SMILES, hydrogens last, machine-learned potential, ±0.1 kcal/mol):

**C=C[C@@H](CO)C[C@@H](C=C)NC(C)=O**

conformer	shape	energy above the lowest (kcal/mol)
1	C1-C2-C3-C4 -5°; C2-C3-C4-O5 178°; C3-C4-O5-H20 49°; C2-C3-C6-C7 156°; C3-C6-C7-C8 -180°; hydrogen bond O5-H···O13 1.88 Å	0.00
2	C1-C2-C3-C4 116°; C2-C3-C4-O5 -171°; C3-C4-O5-H20 47°; C2-C3-C6-C7 173°; C3-C6-C7-C8 -49°; hydrogen bond N10-H···O5 1.95 Å	1.44
3	C1-C2-C3-C4 7°; C2-C3-C4-O5 72°; C3-C4-O5-H20 -52°; C2-C3-C6-C7 -179°; C3-C6-C7-C8 -48°; hydrogen bond N10-H···O5 2.02 Å	2.37
4	C1-C2-C3-C4 112°; C2-C3-C4-O5 -54°; C3-C4-O5-H20 -49°; C2-C3-C6-C7 86°; C3-C6-C7-C8 175°	3.12
5	C1-C2-C3-C4 -123°; C2-C3-C4-O5 72°; C3-C4-O5-H20 178°; C2-C3-C6-C7 175°; C3-C6-C7-C8 178°	3.31

**C=C[C@@H](CO)C[C@H](C=C)NC(C)=O**

conformer	shape	energy above the lowest (kcal/mol)
1	C1-C2-C3-C4 -24°; C2-C3-C4-O5 -61°; C3-C4-O5-H20 50°; C2-C3-C6-C7 64°; C3-C6-C7-C8 -176°	0.00
2	C1-C2-C3-C4 132°; C2-C3-C4-O5 77°; C3-C4-O5-H20 -44°; C2-C3-C6-C7 -62°; C3-C6-C7-C8 -172°; hydrogen bond O5-H···O13 1.93 Å	0.03
3	C1-C2-C3-C4 -107°; C2-C3-C4-O5 -171°; C3-C4-O5-H20 69°; C2-C3-C6-C7 72°; C3-C6-C7-C8 -167°	0.76
4	C1-C2-C3-C4 99°; C2-C3-C4-O5 -174°; C3-C4-O5-H20 -90°; C2-C3-C6-C7 77°; C3-C6-C7-C8 69°	1.09
5	C1-C2-C3-C4 -112°; C2-C3-C4-O5 -171°; C3-C4-O5-H20 67°; C2-C3-C6-C7 74°; C3-C6-C7-C8 -168°	1.28